Calculated conformers (isolated molecules, atoms numbered as in the SMILES, hydrogens last, ±0.4 kJ/mol):

**CP(C)[C@@H]1CCC=C[C@H]1c1ccccc1**

| conformer | shape | energy above the lowest (kJ/mol) |
| --- | --- | --- |
| 1 | C1-P2-C4-C5 -51°; C8-C9-C10-C11 -126° | 0.00 |
| 2 | C1-P2-C4-C5 -62°; C8-C9-C10-C11 30° | 2.30 |
| 3 | C1-P2-C4-C5 -163°; C8-C9-C10-C11 32° | 5.33 |
| 4 | C1-P2-C4-C5 40°; C8-C9-C10-C11 -126° | 5.97 |
| 5 | C1-P2-C4-C5 -169°; C8-C9-C10-C11 66° | 7.26 |

**CS(=O)(=O)[C@@H]1C=CCCC1**

| conformer | shape | energy above the lowest (kJ/mol) |
| --- | --- | --- |
| 1 | C1-S2-C5-C6 60° | 0.00 |
| 2 | C1-S2-C5-C6 63° | 3.17 |
| 3 | C1-S2-C5-C6 -57° | 3.66 |
| 4 | C1-S2-C5-C6 -173° | 4.05 |